## Deprotonation enthalpies of CSC1COC(OO)C1 (computed, gas phase, 298.15 K, ±0.5 kcal/mol)

ion formed: atom; deprotonation enthalpy (kcal/mol)
CSC1COC(O[O-])C1: O; 361.0